Bond dissociation enthalpy by substituent (calculated, gas phase, 298.15 K, ±0.02 eV)

substituent,molecule,product,bond dissociation enthalpy (eV)
vinyl,C=CCCCF,C=C[CH]CCF + [H],3.719
methoxycarbonyl,COC(=O)CCCF,COC(=O)[CH]CCF + [H],4.121
dimethylamino,CN(C)CCCF,CN(C)[CH]CCF + [H],3.998
fluoro,FCCCF,F[CH]CCF + [H],4.356
fluoromethyl,FCCCCF,FC[CH]CCF + [H],4.365
chloro,FCCCCl,FCC[CH]Cl + [H],4.255
methylthio,CSCCCF,CS[CH]CCF + [H],4.028
cyclopropyl,FCCCC1CC1,FCC[CH]C1CC1 + [H],4.217

substituent,molecule,product,bond dissociation enthalpy (eV)
aminomethyl,NCCCCCCN,NC[CH]CCCCN + [H],4.316
fluoro,NCCCCCF,NCCCC[CH]F + [H],4.315
carboxy,NCCCCCC(=O)O,NCCCC[CH]C(=O)O + [H],4.078
acetamido,CC(=O)NCCCCCN,CC(=O)N[CH]CCCCN + [H],3.940
ethynyl,C#CCCCCCN,C#C[CH]CCCCN + [H],3.858
methoxycarbonyl,COC(=O)CCCCCN,COC(=O)[CH]CCCCN + [H],4.111
carbamoyl,NCCCCCC(N)=O,NCCCC[CH]C(N)=O + [H],4.142
chloro,NCCCCCCl,NCCCC[CH]Cl + [H],4.231

substituent,molecule,product,bond dissociation enthalpy (eV)
methoxy,COc1cccc(OCBr)c1,COc1cc[c]c(OCBr)c1 + [H],4.937
fluoro,Fc1cccc(OCBr)c1,Fc1cc[c]c(OCBr)c1 + [H],4.933
acetamido,CC(=O)Nc1cccc(OCBr)c1,CC(=O)Nc1cc[c]c(OCBr)c1 + [H],4.945
phenyl,BrCOc1cccc(-c2ccccc2)c1,BrCOc1[c]ccc(-c2ccccc2)c1 + [H],4.923
tert-butyl,CC(C)(C)c1cccc(OCBr)c1,CC(C)(C)c1cc[c]c(OCBr)c1 + [H],4.920
aminomethyl,NCc1cccc(OCBr)c1,NCc1cc[c]c(OCBr)c1 + [H],4.913
methylthio,CSc1cccc(OCBr)c1,CSc1cc[c]c(OCBr)c1 + [H],4.925
trifluoromethyl,FC(F)(F)c1cccc(OCBr)c1,FC(F)(F)c1cc[c]c(OCBr)c1 + [H],4.913